## Calculated conformers (isolated molecules, atoms numbered as in the SMILES, hydrogens last, from a machine-learned potential, ±0.1 kcal/mol)

### CS(=O)(=O)c1cccc(/C=C/O)c1

{"conformer": "1", "shape": "C1-S2-C5-C6 89°; C8-C9-C10-C11 -15°; C10-C11-O12-H22 -1°", "delta_e_kcal_per_mol": 0.00}
{"conformer": "2", "shape": "C1-S2-C5-C6 91°; C8-C9-C10-C11 -177°; C10-C11-O12-H22 1°", "delta_e_kcal_per_mol": 0.04}
{"conformer": "3", "shape": "C1-S2-C5-C6 88°; C8-C9-C10-C11 159°; C10-C11-O12-H22 175°", "delta_e_kcal_per_mol": 0.53}
{"conformer": "4", "shape": "C1-S2-C5-C6 -91°; C8-C9-C10-C11 -20°; C10-C11-O12-H22 175°", "delta_e_kcal_per_mol": 1.11}
{"conformer": "5", "shape": "C1-S2-C5-C6 90°; C8-C9-C10-C11 -19°; C10-C11-O12-H22 177°", "delta_e_kcal_per_mol": 1.12}

### CS(=O)(=O)c1cccc(/C=C\O)c1

{"conformer": "1", "shape": "C1-S2-C5-C6 89°; C8-C9-C10-C11 -1°; C10-C11-O12-H22 179°", "delta_e_kcal_per_mol": 0.00}
{"conformer": "2", "shape": "C1-S2-C5-C6 95°; C8-C9-C10-C11 -177°; C10-C11-O12-H22 -179°", "delta_e_kcal_per_mol": 0.07}
{"conformer": "3", "shape": "C1-S2-C5-C6 90°; C8-C9-C10-C11 -41°; C10-C11-O12-H22 -6°", "delta_e_kcal_per_mol": 0.22}
{"conformer": "4", "shape": "C1-S2-C5-C6 91°; C8-C9-C10-C11 41°; C10-C11-O12-H22 7°", "delta_e_kcal_per_mol": 0.25}

### C/N=C/C=C/Cc1ccccc1

{"conformer": "1", "shape": "N2-C3-C4-C5 179°; C4-C5-C6-C7 119°; C5-C6-C7-C8 -61°", "delta_e_kcal_per_mol": 0.00}
{"conformer": "2", "shape": "N2-C3-C4-C5 -180°; C4-C5-C6-C7 -119°; C5-C6-C7-C8 66°", "delta_e_kcal_per_mol": 0.01}
{"conformer": "3", "shape": "N2-C3-C4-C5 -179°; C4-C5-C6-C7 121°; C5-C6-C7-C8 -73°", "delta_e_kcal_per_mol": 0.06}
{"conformer": "4", "shape": "N2-C3-C4-C5 180°; C4-C5-C6-C7 -1°; C5-C6-C7-C8 87°", "delta_e_kcal_per_mol": 0.09}
{"conformer": "5", "shape": "N2-C3-C4-C5 -179°; C4-C5-C6-C7 124°; C5-C6-C7-C8 102°", "delta_e_kcal_per_mol": 0.10}

### C/N=C/C=C\Cc1ccccc1

{"conformer": "1", "shape": "N2-C3-C4-C5 -180°; C4-C5-C6-C7 117°; C5-C6-C7-C8 125°", "delta_e_kcal_per_mol": 0.00}
{"conformer": "2", "shape": "N2-C3-C4-C5 178°; C4-C5-C6-C7 122°; C5-C6-C7-C8 115°", "delta_e_kcal_per_mol": 0.07}
{"conformer": "3", "shape": "N2-C3-C4-C5 180°; C4-C5-C6-C7 119°; C5-C6-C7-C8 101°", "delta_e_kcal_per_mol": 0.15}
{"conformer": "4", "shape": "N2-C3-C4-C5 -178°; C4-C5-C6-C7 64°; C5-C6-C7-C8 -144°", "delta_e_kcal_per_mol": 1.30}

### C/N=C\C=C/Cc1ccccc1

{"conformer": "1", "shape": "N2-C3-C4-C5 -178°; C4-C5-C6-C7 -118°; C5-C6-C7-C8 -111°", "delta_e_kcal_per_mol": 0.00}
{"conformer": "2", "shape": "N2-C3-C4-C5 176°; C4-C5-C6-C7 -116°; C5-C6-C7-C8 81°", "delta_e_kcal_per_mol": 0.11}

### NC[C@@H]1CCC[C@H]1CO

{"conformer": "1", "shape": "H10-N1-C2-C3 -177°; N1-C2-C3-C4 -168°; C6-C7-C8-O9 -168°; C7-C8-O9-H24 -60°; hydrogen bond O9-H···N1 1.87 Å", "delta_e_kcal_per_mol": 0.00}
{"conformer": "2", "shape": "H10-N1-C2-C3 -161°; N1-C2-C3-C4 -160°; C6-C7-C8-O9 77°; C7-C8-O9-H24 76°; hydrogen bond O9-H···N1 2.08 Å", "delta_e_kcal_per_mol": 2.69}
{"conformer": "3", "shape": "H10-N1-C2-C3 -177°; N1-C2-C3-C4 81°; C6-C7-C8-O9 -174°; C7-C8-O9-H24 6°; hydrogen bond O9-H···N1 2.02 Å", "delta_e_kcal_per_mol": 3.21}
{"conformer": "4", "shape": "H10-N1-C2-C3 66°; N1-C2-C3-C4 -177°; C6-C7-C8-O9 59°; C7-C8-O9-H24 -67°", "delta_e_kcal_per_mol": 4.31}
{"conformer": "5", "shape": "H10-N1-C2-C3 -69°; N1-C2-C3-C4 -177°; C6-C7-C8-O9 -72°; C7-C8-O9-H24 61°", "delta_e_kcal_per_mol": 4.49}